A relaxed molecule, computed positions (Å). Atoms in the order of the SMILES, hydrogens last

O1: at (-2.263, 0.114, 3.426)
C2: at (-1.531, 0.988, 3.115)
Br3: at (-1.305, 2.590, 4.149)
C4: at (-0.649, 0.981, 1.849)
O5: at (0.125, 1.846, 1.574)
O6: at (-0.904, -0.133, 1.157)
C7: at (-0.186, -0.310, -0.035)
C8: at (0.689, -1.378, -0.098)
C9: at (1.371, -1.611, -1.288)
C10: at (1.171, -0.778, -2.383)
C11: at (0.281, 0.287, -2.294)
C12: at (-0.410, 0.529, -1.113)
H13: at (0.824, -2.011, 0.767)
H14: at (2.059, -2.441, -1.354)
H15: at (1.706, -0.959, -3.304)
H16: at (0.122, 0.934, -3.144)
H17: at (-1.101, 1.354, -1.025)

Bonds of each atom but hydrogen, with their lengths:
O1: C2 1.182
C2: O1 1.182, Br3 1.920, C4 1.543
Br3: C2 1.920
C4: C2 1.543, O5 1.193, O6 1.336
O5: C4 1.193
O6: C4 1.336, C7 1.403
C7: O6 1.403, C8 1.382, C12 1.384
C8: C7 1.382, C9 1.391, H13 1.080
C9: C8 1.391, C10 1.390, H14 1.080
C10: C9 1.390, C11 1.391, H15 1.080
C11: C10 1.391, C12 1.390, H16 1.080
C12: C7 1.384, C11 1.390, H17 1.080

Double bonds: O1=C2, C4=O5
Aromatic bonds: C7:C8, C7:C12, C8:C9, C9:C10, C10:C11, C11:C12

SMILES: O=C(Br)C(=O)Oc1ccccc1